Distorted molecules, calculated forces (meV/Å, ±9) and positions (Å). Atoms in the order of the SMILES, hydrogens last

# C=CC[SiH2]CS(C)(=O)=O

Energy above the relaxed shape: 1119 meV

atom,Fx (meV/Å),Fy (meV/Å),Fz (meV/Å),x (Å),y (Å),z (Å)
C1,3087,-4234,-1253,-0.448,-2.283,-1.287
C2,-196,2822,-2679,-0.782,-1.309,-2.048
C3,-1426,1387,1393,-1.517,-0.143,-1.561
Si4,-1606,1519,-2523,-0.365,1.337,-1.129
C5,-1812,-3697,455,0.876,0.969,0.150
S6,-1429,-2311,-976,0.154,0.612,1.717
C7,-2941,-122,2879,1.489,0.192,2.745
O8,1482,1587,157,-0.724,-0.565,1.589
O9,-758,1555,847,-0.392,1.823,2.182
H10,-917,256,2125,-0.648,-2.438,-0.292
H11,-840,921,310,0.216,-3.100,-1.699
H12,-210,-777,1135,-0.438,-1.160,-3.110
H13,548,257,-145,-2.319,0.166,-2.250
H14,700,-14,-371,-2.108,-0.365,-0.640
H15,565,-992,-107,-1.186,2.602,-0.788
H16,-533,-432,1179,0.435,1.725,-2.429
H17,429,152,-82,1.273,-0.003,-0.164
H18,2445,2385,244,1.596,1.654,0.310
H19,1279,1590,139,2.154,0.978,2.835
H20,797,527,-1714,0.999,-0.038,3.774
H21,1335,-2380,-1013,1.918,-0.670,2.420

# O=C(O)CC(=O)/N=C\C(F)F

Energy above the relaxed shape: 293 meV

atom,Fx (meV/Å),Fy (meV/Å),Fz (meV/Å),x (Å),y (Å),z (Å)
O1,-107,-1129,1137,-0.119,1.151,1.188
C2,14,2298,-647,-0.076,1.777,0.185
O3,-165,-324,673,-0.380,3.106,0.145
C4,229,-222,565,0.371,1.320,-1.159
C5,3090,-2503,-704,0.602,-0.139,-1.101
O6,-2308,1281,288,1.743,-0.641,-1.191
N7,26,839,-86,-0.521,-0.980,-1.107
C8,-1478,-1129,450,-0.765,-1.753,-0.145
C9,2155,893,-1479,-0.008,-1.917,1.162
F10,-388,96,362,0.535,-3.173,1.119
F11,-706,-256,1015,-0.863,-1.812,2.154
H12,171,-157,-698,-0.622,3.353,1.063
H13,91,-31,18,1.280,1.842,-1.437
H14,-792,311,-799,-0.392,1.541,-1.857
H15,1207,734,33,-1.683,-2.421,-0.212
H16,-1039,-703,-125,0.846,-1.195,1.298

# S/N=C/C=C\C1CCC1

Energy above the relaxed shape: 632 meV

atom,Fx (meV/Å),Fy (meV/Å),Fz (meV/Å),x (Å),y (Å),z (Å)
S1,46,6,4,-4.177,2.165,-0.589
N2,6,57,-8,-2.532,2.573,-0.511
C3,320,-361,67,-1.720,1.594,-0.324
C4,2790,-706,305,-0.297,1.863,-0.248
C5,-10238,-2390,-490,0.785,0.982,-0.057
C6,1325,1081,-32,0.499,-0.525,0.105
C7,-50,-105,50,1.345,-1.461,-0.801
C8,37,-20,2,1.522,-2.401,0.410
C9,-32,-128,-11,1.187,-1.202,1.320
H10,10,-11,4,-4.601,3.416,-0.784
H11,-12,6,-3,-2.069,0.566,-0.222
H12,-205,152,-38,-0.025,2.906,-0.354
H13,5968,2087,200,1.690,1.290,-0.026
H14,24,417,-50,-0.546,-0.831,0.065
H15,12,-16,-18,0.875,-1.848,-1.701
H16,3,-17,-17,2.286,-0.978,-1.065
H17,-6,-8,4,0.736,-3.153,0.442
H18,4,-20,3,2.485,-2.888,0.540
H19,-11,-18,13,2.089,-0.654,1.596
H20,10,-7,14,0.585,-1.371,2.210

# CN(C)c1c[nH]c(=O)nc1N

Energy above the relaxed shape: 1549 meV

atom,Fx (meV/Å),Fy (meV/Å),Fz (meV/Å),x (Å),y (Å),z (Å)
C1,-3196,4189,-2358,-1.471,-1.027,1.305
N2,1406,-4250,2690,-0.852,0.363,0.842
C3,-4163,1735,-109,-1.779,1.323,0.593
C4,290,-556,-3305,0.158,0.176,-0.069
C5,757,106,2392,0.007,0.408,-1.446
N6,-1930,266,-1525,1.060,0.236,-2.309
C7,4776,601,2825,2.190,-0.412,-1.994
O8,-2234,-227,38,3.167,-0.558,-2.743
N9,-2546,-528,-559,2.449,-0.561,-0.567
C10,2357,446,-3818,1.419,-0.415,0.306
N11,-1959,1529,4882,1.644,-0.761,1.548
H12,1685,-1401,534,-0.757,-1.742,1.479
H13,1212,162,1062,-2.194,-1.333,0.458
H14,624,-458,-15,-2.136,-0.757,2.142
H15,223,180,56,-1.332,2.266,0.307
H16,1066,-185,-1007,-2.460,1.501,1.495
H17,460,131,337,-2.515,1.056,-0.223
H18,-199,89,-552,-0.891,0.878,-1.784
H19,-69,-120,636,0.966,0.476,-3.299
H20,1817,-1742,-1491,0.981,-0.183,2.213
H21,-379,33,-714,2.587,-0.877,1.916

# O=C(O)c1cccc(/C=C/O)c1

Energy above the relaxed shape: 5628 meV

atom,Fx (meV/Å),Fy (meV/Å),Fz (meV/Å),x (Å),y (Å),z (Å)
O1,-986,-1882,-877,2.984,1.584,-1.131
C2,-13051,14062,8533,2.755,0.353,-1.284
O3,15474,-13179,-8553,3.496,-0.393,-1.617
C4,2772,4645,-535,1.427,-0.320,-0.678
C5,3546,275,-2684,1.152,-1.638,-0.729
C6,-2880,-2029,3304,-0.043,-2.089,-0.345
C7,7044,6040,-4043,-0.953,-1.327,0.405
C8,-3060,-3429,2456,-0.606,0.223,0.353
C9,12245,-1095,-3649,-1.703,1.181,1.011
C10,-6677,4771,3605,-2.856,0.817,1.112
O11,-603,275,358,-3.748,1.743,1.707
C12,-3152,122,118,0.642,0.666,-0.060
H13,-2261,-698,1630,4.346,-0.005,-2.092
H14,-1379,232,895,1.951,-2.226,-1.278
H15,-546,-433,-448,-0.125,-3.159,-0.286
H16,-4744,-1811,1743,-1.848,-1.578,0.678
H17,-1011,1208,541,-1.108,2.045,1.205
H18,-1907,-4183,-1003,-3.317,-0.045,1.061
H19,-128,-1526,-926,-3.327,2.553,2.096
H20,1306,-1366,-467,0.659,1.789,-0.017

# CP(C)CC(=O)/N=C\Oc1ccccc1

Energy above the relaxed shape: 5087 meV

atom,Fx (meV/Å),Fy (meV/Å),Fz (meV/Å),x (Å),y (Å),z (Å)
C1,-58,315,2819,0.291,2.357,-1.144
P2,-1047,508,3238,1.701,1.149,-1.345
C3,-3921,-3941,-1434,2.817,2.129,-2.279
C4,-7937,6178,-1673,2.607,1.592,0.462
C5,-2133,332,6192,1.679,1.210,1.489
O6,1970,-1244,-3558,1.025,1.941,2.311
N7,-782,-430,-2752,1.720,-0.182,1.936
C8,-454,5098,310,0.775,-0.956,1.541
O9,5585,2030,807,-0.457,-0.447,1.004
C10,492,487,-813,-1.339,-1.350,0.697
C11,-5995,-5997,2873,-1.900,-1.986,1.675
C12,3828,1598,1538,-3.065,-2.912,1.353
C13,-2357,474,-1135,-3.418,-3.125,0.052
C14,5611,967,4747,-2.970,-2.303,-0.974
C15,-4851,373,-8428,-1.697,-1.530,-0.560
H16,137,-1271,-1133,0.539,3.398,-0.733
H17,596,-15,-1133,-0.354,1.989,-0.283
H18,-399,253,-726,-0.320,2.377,-2.015
H19,-306,672,-2362,2.364,2.031,-3.202
H20,5021,-2927,-414,3.671,1.671,-2.246
H21,564,7161,2386,2.976,2.979,-1.907
H22,-165,-1513,-83,2.775,2.717,0.478
H23,7318,-4945,-445,3.361,1.070,0.341
H24,-340,-3156,510,0.798,-1.933,1.796
H25,76,593,83,-1.576,-2.019,2.701
H26,-266,-51,26,-3.440,-3.500,2.172
H27,336,-174,486,-4.278,-3.746,-0.218
H28,-570,73,-2441,-3.247,-2.471,-1.941
H29,50,-1447,2516,-1.380,-0.841,-1.479

# O=C1C=CC=C[C@H]1C(F)F

Energy above the relaxed shape: 283 meV

atom,Fx (meV/Å),Fy (meV/Å),Fz (meV/Å),x (Å),y (Å),z (Å)
O1,-15,12,-31,-1.986,0.925,-1.111
C2,-16,3,55,-1.119,0.649,-0.303
C3,291,-86,-136,-1.356,0.658,1.140
C4,1158,-390,449,-0.379,0.315,2.002
C5,-4175,1629,-5293,1.009,-0.098,1.619
C6,380,-228,2147,1.269,-0.103,0.260
C7,-77,16,283,0.281,0.283,-0.795
C8,24,-56,11,0.146,-0.797,-1.854
F9,3,5,-11,1.347,-1.014,-2.449
F10,-2,2,-8,-0.227,-1.966,-1.275
H11,24,-8,26,-2.346,0.936,1.468
H12,-165,49,52,-0.581,0.319,3.064
H13,2534,-953,2575,1.683,-0.351,2.307
H14,13,0,-155,2.254,-0.404,-0.069
H15,25,-8,28,0.649,1.167,-1.328
H16,-1,15,10,-0.586,-0.540,-2.615

# Br/C=C/C=C/C=C/c1ccccc1

Energy above the relaxed shape: 1189 meV

atom,Fx (meV/Å),Fy (meV/Å),Fz (meV/Å),x (Å),y (Å),z (Å)
Br1,-259,158,362,-4.359,-0.394,5.761
C2,-846,-83,875,-3.302,0.387,4.430
C3,2555,4780,-2279,-2.694,-0.391,3.577
C4,-1921,1689,1731,-1.798,0.234,2.531
C5,2376,-3358,-2592,-1.197,-0.482,1.627
C6,42,637,811,-0.380,-0.008,0.494
C7,-2133,-2309,2588,0.329,-0.718,-0.408
C8,1423,5446,-1969,1.123,-0.347,-1.467
C9,-863,-289,1116,1.685,-1.209,-2.378
C10,-134,-518,514,2.420,-0.759,-3.446
C11,35,1465,-1237,2.665,0.553,-3.653
C12,37,-1461,1546,2.063,1.511,-2.837
C13,371,-1776,-1089,1.338,1.116,-1.707
H14,-143,615,155,-3.244,1.447,4.404
H15,-199,-4398,182,-2.677,-1.374,3.645
H16,-446,-946,464,-1.695,1.344,2.426
H17,-432,866,-65,-1.172,-1.597,1.722
H18,-109,845,-145,-0.271,1.052,0.472
H19,-136,-540,175,0.234,-1.787,-0.322
H20,216,-402,-271,1.471,-2.248,-2.204
H21,913,-1136,-1423,2.782,-1.503,-4.064
H22,-167,-326,551,3.226,0.898,-4.535
H23,-92,1406,-186,2.336,2.510,-2.990
H24,-86,-364,186,0.935,1.902,-1.080